Chair cut from zinc oxide, Zn12O12, heated, 1.5 ps at each temperature, computed

temperature (K)  bonds left from before heating  pieces  outcome
300              100%                            1       bends but holds
700              100%                            1       bends but holds
1100             100%                            1       bends but holds
1600             84%                             1       rearranges
2200             72%                             1       rearranges

---

Snowman cut from gold, Au38, heated, 1.5 ps at each temperature

| temperature (K) | bonds left from before heating | pieces | outcome |
| --- | --- | --- | --- |
| 300 | 100% | 1 | bends but holds |
| 700 | 97% | 1 | bends but holds |
| 1100 | 94% | 1 | bends but holds |
| 1600 | 73% | 1 | rearranges |
| 2200 | 53% | 1 | loses its order and draws into a ball |